Computed conformers (gas phase, atoms numbered as in the SMILES, hydrogens last, ±0.1 kcal/mol)

N#C[C@H](CC(=O)O)C(=O)O:

conformer: shape | ΔE (kcal/mol)
- 1: C2-C3-C4-C5 -66°; C3-C4-C5-O6 -5°; C4-C5-O7-H14 179°; C2-C3-C8-O9 161°; C3-C8-O10-H15 -179° | 0.00
- 2: C2-C3-C4-C5 74°; C3-C4-C5-O6 18°; C4-C5-O7-H14 -178°; C2-C3-C8-O9 135°; C3-C8-O10-H15 -179° | 0.23
- 3: C2-C3-C4-C5 179°; C3-C4-C5-O6 -2°; C4-C5-O7-H14 180°; C2-C3-C8-O9 -87°; C3-C8-O10-H15 -179° | 0.60
- 4: C2-C3-C4-C5 -68°; C3-C4-C5-O6 -12°; C4-C5-O7-H14 179°; C2-C3-C8-O9 -18°; C3-C8-O10-H15 178° | 1.25
- 5: C2-C3-C4-C5 -53°; C3-C4-C5-O6 -13°; C4-C5-O7-H14 179°; C2-C3-C8-O9 -127°; C3-C8-O10-H15 9°; hydrogen bond O10-H···O6 1.81 Å | 2.13

N#C[C@H](CC(=O)O)C(F)(F)F:

- 1: C2-C3-C4-C5 72°; C3-C4-C5-O6 16°; C4-C5-O7-H15 -178°; C2-C3-C8-F9 65° | 0.00
- 2: C2-C3-C4-C5 154°; C3-C4-C5-O6 -25°; C4-C5-O7-H15 177°; C2-C3-C8-F9 -63° | 0.53
- 3: C2-C3-C4-C5 62°; C3-C4-C5-O6 -147°; C4-C5-O7-H15 179°; C2-C3-C8-F9 64° | 1.39
- 4: C2-C3-C4-C5 166°; C3-C4-C5-O6 138°; C4-C5-O7-H15 -179°; C2-C3-C8-F9 60° | 1.73
- 5: C2-C3-C4-C5 -67°; C3-C4-C5-O6 -122°; C4-C5-O7-H15 -179°; C2-C3-C8-F9 -57° | 3.61

N#CC(CC(=O)O)CC(=O)O:

- 1: C2-C3-C4-C5 -61°; C3-C4-C5-O6 -10°; C4-C5-O7-H15 179°; C2-C3-C8-C9 -167°; C3-C8-C9-O10 4° | 0.00
- 2: C2-C3-C4-C5 156°; C3-C4-C5-O6 -16°; C4-C5-O7-H15 179°; C2-C3-C8-C9 180°; C3-C8-C9-O10 -85° | 0.97
- 3: C2-C3-C4-C5 59°; C3-C4-C5-O6 -147°; C4-C5-O7-H15 180°; C2-C3-C8-C9 -168°; C3-C8-C9-O10 7° | 1.09
- 4: C2-C3-C4-C5 71°; C3-C4-C5-O6 17°; C4-C5-O7-H15 -178°; C2-C3-C8-C9 -171°; C3-C8-C9-O10 -94° | 1.68
- 5: C2-C3-C4-C5 -63°; C3-C4-C5-O6 -1°; C4-C5-O7-H15 179°; C2-C3-C8-C9 -173°; C3-C8-C9-O10 -75° | 2.08

N#C[C@H](CC(=O)O)Cc1ccc(Cl)cc1:

- 1: C2-C3-C4-C5 171°; C3-C4-C5-O6 -9°; C4-C5-O7-H19 178°; C2-C3-C8-C9 72°; C3-C8-C9-C10 -78° | 0.00
- 2: C2-C3-C4-C5 167°; C3-C4-C5-O6 -11°; C4-C5-O7-H19 178°; C2-C3-C8-C9 -67°; C3-C8-C9-C10 -86° | 0.29
- 3: C2-C3-C4-C5 174°; C3-C4-C5-O6 122°; C4-C5-O7-H19 -179°; C2-C3-C8-C9 62°; C3-C8-C9-C10 -85° | 1.10
- 4: C2-C3-C4-C5 69°; C3-C4-C5-O6 21°; C4-C5-O7-H19 -178°; C2-C3-C8-C9 -174°; C3-C8-C9-C10 71° | 1.24

N#C[C@H](CC(=O)O)Cc1ccc(F)cc1:

- 1: C2-C3-C4-C5 170°; C3-C4-C5-O6 -9°; C4-C5-O7-H19 178°; C2-C3-C8-C9 73°; C3-C8-C9-C10 -78° | 0.00
- 2: C2-C3-C4-C5 166°; C3-C4-C5-O6 -11°; C4-C5-O7-H19 178°; C2-C3-C8-C9 -67°; C3-C8-C9-C10 -86° | 0.29
- 3: C2-C3-C4-C5 174°; C3-C4-C5-O6 118°; C4-C5-O7-H19 180°; C2-C3-C8-C9 61°; C3-C8-C9-C10 92° | 1.07
- 4: C2-C3-C4-C5 69°; C3-C4-C5-O6 21°; C4-C5-O7-H19 -178°; C2-C3-C8-C9 -174°; C3-C8-C9-C10 -108° | 1.22
- 5: C2-C3-C4-C5 153°; C3-C4-C5-O6 -28°; C4-C5-O7-H19 177°; C2-C3-C8-C9 -179°; C3-C8-C9-C10 79° | 1.29

N#C[C@H](CC(F)F)c1ccc(Cl)cc1:

- 1: C2-C3-C4-C5 60°; C3-C4-C5-F6 61°; C2-C3-C8-C9 -154° | 0.00
- 2: C2-C3-C4-C5 178°; C3-C4-C5-F6 -175°; C2-C3-C8-C9 -139° | 0.12
- 3: C2-C3-C4-C5 169°; C3-C4-C5-F6 -49°; C2-C3-C8-C9 -137° | 1.68
- 4: C2-C3-C4-C5 78°; C3-C4-C5-F6 -57°; C2-C3-C8-C9 -155° | 1.69
- 5: C2-C3-C4-C5 169°; C3-C4-C5-F6 71°; C2-C3-C8-C9 -131° | 2.67